Distorted molecules, computed positions (Å) and forces (kcal/mol/Å, ±0.2). Atoms in the order of the SMILES, hydrogens last

FC(F)CCCc1ccco1

Energy above the relaxed shape: 86.5 kcal/mol

atom x y z Fx Fy Fz
F1 -1.128 0.819 -3.530 0.1 0.0 0.0
C2 -0.751 -0.294 -2.845 -0.3 -0.3 -0.3
F3 -1.572 -1.303 -3.254 0.1 0.3 0.1
C4 -0.895 -0.069 -1.369 0.1 0.7 0.3
C5 -0.493 -1.293 -0.560 0.3 -1.3 -0.2
C6 -0.594 -1.048 0.947 1.7 -3.1 -0.9
C7 0.313 0.029 1.419 -17.1 -46.3 -19.8
C8 0.112 1.260 1.955 -163.2 -94.5 -35.5
C9 1.340 1.543 2.038 27.0 462.7 199.5
C10 2.298 0.906 1.733 179.6 -173.6 -80.6
O11 1.650 -0.201 1.274 -12.3 -79.0 -33.8
H12 0.261 -0.551 -3.157 0.1 0.0 0.1
H13 -1.935 0.202 -1.176 0.0 0.0 0.0
H14 -0.275 0.788 -1.101 -0.2 -0.3 -0.4
H15 -1.131 -2.134 -0.828 0.0 0.2 -0.1
H16 0.533 -1.576 -0.804 -0.4 0.2 0.3
H17 -0.364 -1.973 1.479 -0.4 -0.2 -0.4
H18 -1.613 -0.767 1.212 -0.3 0.3 0.0
H19 -0.844 1.702 2.175 9.2 6.2 2.4
H20 1.646 2.798 2.573 -19.0 -80.4 -34.3
H21 3.371 0.872 1.693 -5.0 8.6 3.6

Bond to hydrogen, length, relaxed length, force on H away from its neighbour:
C2–H12 1.090 1.090 0.1
C4–H13 1.092 1.092 0.0
C4–H14 1.091 1.091 -0.4
C5–H15 1.089 1.089 -0.1
C5–H16 1.092 1.092 -0.5
C6–H17 1.092 1.092 -0.1
C6–H18 1.090 1.090 0.4
C8–H19 1.076 1.076 -5.1
C9–H20 1.398 1.076 -89.4
C10–H21 1.074 1.074 -5.4

CO/C=C\S

Energy above the relaxed shape: 8.4 kcal/mol

atom x y z Fx Fy Fz
C1 -1.030 0.043 1.461 73.3 -113.7 32.5
O2 0.125 -0.023 0.642 3.0 -1.1 -2.2
C3 -0.147 -0.200 -0.680 -0.4 0.3 1.4
C4 0.800 -0.073 -1.609 0.2 0.0 -0.7
S5 2.470 0.352 -1.304 0.1 0.0 0.2
H6 -0.684 0.107 2.486 1.1 -2.1 0.9
H7 -1.553 0.819 1.249 -78.9 118.6 -33.0
H8 -1.642 -0.852 1.340 1.4 -2.0 1.2
H9 -1.164 -0.471 -0.935 0.2 0.0 -0.2
H10 0.552 -0.248 -2.644 0.0 0.0 0.1
H11 2.342 0.441 0.025 0.0 0.1 -0.2

Bond to hydrogen, length, relaxed length, force on H away from its neighbour:
C1–H6 1.084 1.084 1.1
C1–H7 0.960 1.090 146.2
C1–H8 1.091 1.091 0.7
C3–H9 1.083 1.083 -0.1
C4–H10 1.079 1.079 -0.1
S5–H11 1.338 1.338 -0.2

C#CCC(=C)/C=C/C(=O)O

Energy above the relaxed shape: 60.1 kcal/mol

atom x y z Fx Fy Fz
C1 1.182 -3.661 -1.170 -0.3 1.2 0.4
C2 0.871 -2.643 -0.605 -0.1 -0.3 -1.6
C3 0.494 -1.411 0.078 1.2 -5.3 -9.5
C4 0.026 -0.304 -0.836 7.6 37.0 221.7
C5 -0.133 -0.161 -2.021 57.4 -222.6 -218.4
C6 -0.357 0.959 -0.221 -1.0 14.8 45.5
C7 -0.329 1.230 1.091 -1.4 4.0 0.4
C8 -0.746 2.559 1.570 0.0 -0.3 0.0
O9 -1.129 3.474 0.884 0.2 -0.3 0.5
O10 -0.653 2.650 2.915 0.0 0.0 0.3
H11 1.458 -4.560 -1.661 0.0 -0.1 -0.1
H12 -0.295 -1.632 0.801 -0.4 1.9 -1.9
H13 1.347 -1.054 0.662 -1.4 1.6 -2.0
H14 -0.394 0.385 -2.778 -39.0 93.0 -70.6
H15 0.226 -1.360 -2.657 -22.9 74.9 33.9
H16 -0.693 1.747 -0.886 0.4 -0.5 1.6
H17 -0.012 0.515 1.837 -0.1 0.3 -0.4
H18 -0.944 3.541 3.143 -0.1 0.5 0.1

Bond to hydrogen, length, relaxed length, force on H away from its neighbour:
C1–H11 1.061 1.061 0.1
C3–H12 1.093 1.093 -1.4
C3–H13 1.094 1.094 -1.6
C5–H14 0.969 1.080 118.0
C5–H15 1.404 1.080 -85.2
C6–H16 1.084 1.084 -1.5
C7–H17 1.081 1.081 -0.5
O10–H18 0.965 0.965 0.5

O=C(NC1CC1)N[N+](=O)[O-]

Energy above the relaxed shape: 10.0 kcal/mol

atom x y z Fx Fy Fz
O1 -0.254 -1.138 -1.811 0.9 0.1 0.0
C2 0.500 -0.714 -0.965 -0.3 0.1 1.6
N3 0.172 -0.288 0.263 -0.2 -0.3 0.0
C4 -1.184 -0.365 0.710 0.1 0.3 0.1
C5 -1.683 0.762 1.561 -0.2 -0.1 0.3
C6 -2.174 0.605 0.148 -0.2 0.2 -0.2
N7 1.883 -0.687 -1.316 -36.2 32.1 178.2
N8 2.918 -0.020 -0.709 0.8 0.4 3.5
O9 3.915 0.121 -1.388 -1.8 -0.4 -0.2
O10 2.779 0.342 0.450 0.3 -0.1 -1.3
H11 0.916 -0.031 0.890 -0.1 0.0 -0.1
H12 -1.535 -1.363 0.930 -0.1 -0.3 0.0
H13 -2.351 0.516 2.371 0.1 0.1 -0.1
H14 -0.994 1.569 1.759 0.1 0.1 0.1
H15 -1.801 1.299 -0.588 0.0 0.0 -0.1
H16 -3.179 0.251 -0.014 0.2 -0.1 0.0
H17 2.052 -0.834 -2.175 36.5 -32.1 -181.8

Bond to hydrogen, length, relaxed length, force on H away from its neighbour:
N3–H11 1.006 1.006 -0.1
C4–H12 1.081 1.081 0.3
C5–H13 1.078 1.078 -0.2
C5–H14 1.079 1.079 0.2
C6–H15 1.078 1.078 0.1
C6–H16 1.078 1.078 -0.2
N7–H17 0.888 1.009 188.2